Conformers (calculated, isolated molecules, atoms numbered as in the SMILES, hydrogens last, from a machine-learned potential, ±0.1 kcal/mol)

C=C/C(Cc1ccc(N)cc1)=N\C

| conformer | shape | energy above the lowest (kcal/mol) |
| --- | --- | --- |
| 1 | C1-C2-C3-C4 -1°; C2-C3-C4-C5 75°; C3-C4-C5-C6 -130°; C7-C8-N9-H21 -28° | 0.00 |
| 2 | C1-C2-C3-C4 131°; C2-C3-C4-C5 64°; C3-C4-C5-C6 67°; C7-C8-N9-H21 27° | 1.49 |
| 3 | C1-C2-C3-C4 -129°; C2-C3-C4-C5 68°; C3-C4-C5-C6 -113°; C7-C8-N9-H21 -155° | 1.90 |
| 4 | C1-C2-C3-C4 1°; C2-C3-C4-C5 178°; C3-C4-C5-C6 -91°; C7-C8-N9-H21 27° | 1.92 |
| 5 | C1-C2-C3-C4 -129°; C2-C3-C4-C5 68°; C3-C4-C5-C6 -110°; C7-C8-N9-H21 27° | 1.95 |

C=C/C(Cc1ccccc1)=N/C

| conformer | shape | energy above the lowest (kcal/mol) |
| --- | --- | --- |
| 1 | C1-C2-C3-C4 -2°; C2-C3-C4-C5 78°; C3-C4-C5-C6 -150° | 0.00 |
| 2 | C1-C2-C3-C4 -7°; C2-C3-C4-C5 99°; C3-C4-C5-C6 152° | 0.18 |
| 3 | C1-C2-C3-C4 -6°; C2-C3-C4-C5 104°; C3-C4-C5-C6 -41° | 0.21 |
| 4 | C1-C2-C3-C4 -174°; C2-C3-C4-C5 -66°; C3-C4-C5-C6 -45° | 2.18 |

C=C/C(Cc1ccccc1)=N\C

| conformer | shape | energy above the lowest (kcal/mol) |
| --- | --- | --- |
| 1 | C1-C2-C3-C4 0°; C2-C3-C4-C5 -74°; C3-C4-C5-C6 131° | 0.00 |
| 2 | C1-C2-C3-C4 128°; C2-C3-C4-C5 -70°; C3-C4-C5-C6 -63° | 1.94 |

C=CC/C(=N/C)C(=C)C

| conformer | shape | energy above the lowest (kcal/mol) |
| --- | --- | --- |
| 1 | C1-C2-C3-C4 112°; C2-C3-C4-N5 113°; C3-C4-C7-C8 -75° | 0.00 |
| 2 | C1-C2-C3-C4 126°; C2-C3-C4-N5 80°; C3-C4-C7-C8 -118° | 0.63 |
| 3 | C1-C2-C3-C4 118°; C2-C3-C4-N5 -122°; C3-C4-C7-C8 -118° | 0.63 |
| 4 | C1-C2-C3-C4 16°; C2-C3-C4-N5 -87°; C3-C4-C7-C8 120° | 1.43 |

C=CC/C(=N\C)C(=C)C

| conformer | shape | energy above the lowest (kcal/mol) |
| --- | --- | --- |
| 1 | C1-C2-C3-C4 4°; C2-C3-C4-N5 -89°; C3-C4-C7-C8 -8° | 0.00 |
| 2 | C1-C2-C3-C4 123°; C2-C3-C4-N5 -93°; C3-C4-C7-C8 -2° | 0.34 |
| 3 | C1-C2-C3-C4 -127°; C2-C3-C4-N5 -93°; C3-C4-C7-C8 -3° | 0.83 |

C=CC/C(=N/C)C1CC1

| conformer | shape | energy above the lowest (kcal/mol) |
| --- | --- | --- |
| 1 | C1-C2-C3-C4 -10°; C2-C3-C4-N5 99°; C3-C4-C7-C8 11° | 0.00 |
| 2 | C1-C2-C3-C4 115°; C2-C3-C4-N5 115°; C3-C4-C7-C8 -51° | 0.79 |
| 3 | C1-C2-C3-C4 -105°; C2-C3-C4-N5 109°; C3-C4-C7-C8 -1° | 1.12 |
| 4 | C1-C2-C3-C4 -117°; C2-C3-C4-N5 125°; C3-C4-C7-C8 -49° | 1.17 |